## Bond dissociation enthalpy by substituent, calculated (gas phase, 298.15 K, ±2 kJ/mol)

substituent      molecule                  product                           bond dissociation enthalpy (kJ/mol)
propynyl         C=CCOC(C#CC)C=C           C=CCO[C](C#CC)C=C + [H]           308.3
2-furyl          C=CCOC(C=C)c1ccco1        C=CCO[C](C=C)c1ccco1 + [H]        316.0
4-cyanophenyl    C=CCOC(C=C)c1ccc(C#N)cc1  C=CCO[C](C=C)c1ccc(C#N)cc1 + [H]  319.6
4-fluorophenyl   C=CCOC(C=C)c1ccc(F)cc1    C=CCO[C](C=C)c1ccc(F)cc1 + [H]    334.2
cyclopropyl      C=CCOC(C=C)C1CC1          C=CCO[C](C=C)C1CC1 + [H]          342.1
ethyl            C=CCOC(C=C)CC             C=CCO[C](C=C)CC + [H]             343.9
methylthio       C=CCOC(C=C)SC             C=CCO[C](C=C)SC + [H]             344.7
chloromethyl     C=CCOC(C=C)CCl            C=CCO[C](C=C)CCl + [H]            347.1
cyclobutyl       C=CCOC(C=C)C1CCC1         C=CCO[C](C=C)C1CCC1 + [H]         348.0
phenoxy          C=CCOC(C=C)Oc1ccccc1      C=CCO[C](C=C)Oc1ccccc1 + [H]      351.1
trifluoromethyl  C=CCOC(C=C)C(F)(F)F       C=CCO[C](C=C)C(F)(F)F + [H]       353.9
tert-butyl       C=CCOC(C=C)C(C)(C)C       C=CCO[C](C=C)C(C)(C)C + [H]       355.7